# Dumbbell cut from different solids and heated, 1.5 ps at each temperature, calculated

| cut from | atoms | 300 K | 700 K | 1100 K | 1600 K | 2200 K |
| --- | --- | --- | --- | --- | --- | --- |
| silver | Ag36 | loses its shape without heat | loses its shape without heat | loses its shape without heat | loses its shape without heat | loses its shape without heat |
| lithium fluoride | Li14F14 | loses its shape without heat | loses its shape without heat | loses its shape without heat | loses its shape without heat | loses its shape without heat |
| table salt | Na18Cl18 | holds its shape | rearranges | rearranges | loses its order | loses its order |
| zinc sulfide | Zn12S12 | loses its shape without heat | loses its shape without heat | loses its shape without heat | loses its shape without heat | loses its shape without heat |
| zinc oxide | Zn12O12 | loses its shape without heat | loses its shape without heat | loses its shape without heat | loses its shape without heat | loses its shape without heat |
| silver chloride | Ag20Cl20 | loses its shape without heat | loses its shape without heat | loses its shape without heat | loses its shape without heat | loses its shape without heat |
| silicon | H52Si42 | holds its shape | holds its shape | holds its shape | holds its shape | bends but holds |
| diamond | C34H50 | holds its shape | holds its shape | holds its shape | holds its shape | holds its shape |
| gallium nitride | Ga12N12 | bends but holds | bends but holds | bends but holds | loses its order and sheds a piece | loses its order and sheds a piece |
| silicon carbide | C17H50Si17 | holds its shape | bends but holds | holds its shape | holds its shape | holds its shape |
| calcium oxide | Ca18O18 | loses its shape without heat | loses its shape without heat | loses its shape without heat | loses its shape without heat | loses its shape without heat |
| potassium bromide | K19Br19 | holds its shape | holds its shape | holds its shape | loses its order | loses its order |
| germanium | Ge31H48 | holds its shape | holds its shape | holds its shape | holds its shape | holds its shape |
| gold | Au38 | loses its shape without heat | loses its shape without heat | loses its shape without heat | loses its shape without heat | loses its shape without heat |
| copper | Cu36 | loses its shape without heat | loses its shape without heat | loses its shape without heat | loses its shape without heat | loses its shape without heat |

---

# Letter cut from silicon carbide, C10H32Si10, heated, 1.5 ps at each temperature

{"temperature (K)": "300", "bonds left from before heating": "100%", "pieces": "1", "outcome": "holds its shape"}
{"temperature (K)": "700", "bonds left from before heating": "100%", "pieces": "1", "outcome": "holds its shape"}
{"temperature (K)": "1100", "bonds left from before heating": "100%", "pieces": "1", "outcome": "holds its shape"}
{"temperature (K)": "1600", "bonds left from before heating": "100%", "pieces": "1", "outcome": "holds its shape"}
{"temperature (K)": "2200", "bonds left from before heating": "100%", "pieces": "1", "outcome": "bends but holds"}